## Enthalpies of isomers, computed (gas phase, 298.15 K)

### C16H22FNO4S (±0.3 kcal/mol)

isomer	ΔH relative to the lowest isomer listed (kcal/mol)
CN(CF)[C@H]1c2cscc2C[C@H]2CCOC[C@]21OCCC(=O)O	5.8
CN(CF)[C@H]1c2cscc2C[C@@H]2CCOC[C@@]21OCCC(=O)O	2.3
CN(CF)[C@H]1c2cscc2C[C@H]2CCOC[C@@]21OCCC(=O)O	0.9
CN(CF)[C@H]1c2cscc2C[C@@H]2CCOC[C@]21OCCC(=O)O	0.0

### C14H17FO2 (±0.3 kcal/mol)

isomer	ΔH relative to the lowest isomer listed (kcal/mol)
CC(C)(C)[C@H]1C(=O)OC[C@H]1c1ccc(F)cc1	2.3
CC(C)(C)[C@H]1C(=O)OC[C@@H]1c1ccc(F)cc1	0.0

### C9H10BrF (±0.5 kcal/mol)

isomer	ΔH relative to the lowest isomer listed (kcal/mol)
FC[C@H](Br)Cc1ccccc1	2.2
F[C@H](Br)CCc1ccccc1	1.5
Fc1ccc(CCCBr)cc1	0.6
CC[C@H](Br)c1ccc(F)cc1	0.0

### C13H19NO2S (±0.7 kcal/mol)

isomer	ΔH relative to the lowest isomer listed (kcal/mol)
CC(C)c1cccc(S(=O)(=O)NCC2CC2)c1	23.1
CCO[C@H]1NCSC[C@@H]1COc1ccccc1	17.4
C=CCNS(=O)(=O)c1cccc(C(C)(C)C)c1	17.3
CS(=O)(=O)C1CCN(Cc2ccccc2)CC1	8.6
CS(=O)(=O)[C@H]1CCC[C@@H](Cc2ccccc2)N1	0.8
CS(=O)(=O)N1CCC(Cc2ccccc2)CC1	0.0

### C8H15FSi (±0.2 kcal/mol)

isomer	ΔH relative to the lowest isomer listed (kcal/mol)
C[Si](C)(C)/C=C(/F)C1CC1	2.2
C[Si](C)(C)/C=C(\F)C1CC1	0.0

### C9H11N (±0.2 kcal/mol)

isomer	ΔH relative to the lowest isomer listed (kcal/mol)
C#CC/C=C\C=N/C1CC1	6.1
C#CC/C=C/C=N\C1CC1	3.1
C#CC/C=C\C=N\C1CC1	2.4
C#CC/C=C/C=N/C1CC1	0.0